# Deprotonation enthalpies of CC(=O)NC1(SCc2ncns2)CCO1, computed (gas phase, 298.15 K, ±0.6 kcal/mol)

ion formed: atom, deprotonation enthalpy (kcal/mol)
CC(=O)[N-]C1(SCc2ncns2)CCO1: N, 342.2
[CH2-]C(=O)NC1(SCc2ncns2)CCO1: C, 365.1